Bonds broken and formed, calculated (isolated molecules, 298.15 K, bond dissociation enthalpies in kJ/mol, from a machine-learned potential, ±2 kJ/mol):

BrC=C(C1CCC1)C1CC1 + [H][H] (hydrogen) -> BrC=CC1CC1 + C1CCC1 (cyclobutane); broken C-C in BrC=C(C1CCC1)C1CC1 400, H-H in [H][H] (hydrogen) 435; formed C-H in BrC=CC1CC1 442, C-H in C1CCC1 (cyclobutane) 418; ΔH 835 - 860 = -25 kJ/mol